# Reaction energies (calculated, gas phase, 298.15 K, ±0.4 to 0.8 kcal/mol)

{"reaction": "C#CC1CCC1CO + C ⇌ C#C + CC1CCC1CO", "type": "exchange of groups with methane", "delta_h_kcal_per_mol": 8.2, "gibbs_energy_of_reaction_kcal_per_mol": 7.4}
{"reaction": "C#CC1CCC1CO + [H][H] ⇌ C=CC1CCC1CO", "type": "hydrogenation of the C#C bond to C=C", "delta_h_kcal_per_mol": -39.8, "gibbs_energy_of_reaction_kcal_per_mol": -31.6}
{"reaction": "C#CC1CCC1CO + [H][H] ⇌ C#CCC(CC)CO", "type": "opening of the four-membered ring with hydrogen", "delta_h_kcal_per_mol": -32.5, "gibbs_energy_of_reaction_kcal_per_mol": -25.9}
{"reaction": "C#CC1CCC1CO + ClCl ⇌ C#CC1CCC1C(O)Cl + Cl", "type": "chlorination of a saturated carbon", "delta_h_kcal_per_mol": -34.3, "gibbs_energy_of_reaction_kcal_per_mol": -34.4}
{"reaction": "C#CC1CCC1CO + C ⇌ C#CC1CCC1C + CO", "type": "exchange of groups with methane", "delta_h_kcal_per_mol": 6.0, "gibbs_energy_of_reaction_kcal_per_mol": 3.4}
{"reaction": "C#CC1CCC1CO + [H][H] ⇌ C#CC(CC)CCO", "type": "opening of the four-membered ring with hydrogen", "delta_h_kcal_per_mol": -32.3, "gibbs_energy_of_reaction_kcal_per_mol": -25.7}
{"reaction": "C#CC1CCC1CO ⇌ C#CC1CCC1=C + O", "type": "loss of water", "delta_h_kcal_per_mol": 10.4, "gibbs_energy_of_reaction_kcal_per_mol": -1.5}
{"reaction": "C#CC1CCC1CO ⇌ C#CC1CCC1C=O + [H][H]", "type": "loss of hydrogen from the alcohol", "delta_h_kcal_per_mol": 18.3, "gibbs_energy_of_reaction_kcal_per_mol": 8.6}
{"reaction": "C#CC1CCC1F + [H][H] ⇌ C#CC(C)C(C)F", "type": "opening of the four-membered ring with hydrogen", "delta_h_kcal_per_mol": -35.3, "gibbs_energy_of_reaction_kcal_per_mol": -28.0}
{"reaction": "C#CC1CCC1F + [H][H] ⇌ C#CCC(F)CC", "type": "opening of the four-membered ring with hydrogen", "delta_h_kcal_per_mol": -34.1, "gibbs_energy_of_reaction_kcal_per_mol": -26.9}
{"reaction": "C#CC1CCC1F + ClCl ⇌ C#CC1(Cl)CCC1F + Cl", "type": "chlorination of a saturated carbon", "delta_h_kcal_per_mol": -26.9, "gibbs_energy_of_reaction_kcal_per_mol": -26.3}
{"reaction": "C#CC1CCC1F + C ⇌ C#C + CC1CCC1F", "type": "exchange of groups with methane", "delta_h_kcal_per_mol": 6.3, "gibbs_energy_of_reaction_kcal_per_mol": 6.4}
{"reaction": "C#CC1CCC1F + ClCl ⇌ C#CC1CCC1(F)Cl + Cl", "type": "chlorination of a saturated carbon", "delta_h_kcal_per_mol": -30.8, "gibbs_energy_of_reaction_kcal_per_mol": -30.0}
{"reaction": "C#CC1CCC1F + [H][H] ⇌ C=CC1CCC1F", "type": "hydrogenation of the C#C bond to C=C", "delta_h_kcal_per_mol": -40.5, "gibbs_energy_of_reaction_kcal_per_mol": -31.5}
{"reaction": "C#CC1CCC1SC + C ⇌ C#C + CSC1CCC1C", "type": "exchange of groups with methane", "delta_h_kcal_per_mol": 7.4, "gibbs_energy_of_reaction_kcal_per_mol": 7.3}
{"reaction": "C#CC1CCC1SC + [H][H] ⇌ C#CCCCCSC", "type": "opening of the four-membered ring with hydrogen", "delta_h_kcal_per_mol": -30.9, "gibbs_energy_of_reaction_kcal_per_mol": -23.0}
{"reaction": "C#CC1CCC1SC + OO ⇌ C#CC1CCC1S(C)=O + O", "type": "oxidation of the sulfur atom with hydrogen peroxide", "delta_h_kcal_per_mol": -53.5, "gibbs_energy_of_reaction_kcal_per_mol": -51.7}
{"reaction": "C#CC1CCC1SC + ClCl ⇌ C#CC1(Cl)CCC1SC + Cl", "type": "chlorination of a saturated carbon", "delta_h_kcal_per_mol": -28.2, "gibbs_energy_of_reaction_kcal_per_mol": -27.4}
{"reaction": "C#CC1CCC1SC + ClCl ⇌ C#CC1CC(Cl)C1SC + Cl", "type": "chlorination of a saturated carbon", "delta_h_kcal_per_mol": -30.6, "gibbs_energy_of_reaction_kcal_per_mol": -30.1}
{"reaction": "C#CC1CCC1SC + [H][H] ⇌ C=CC1CCC1SC", "type": "hydrogenation of the C#C bond to C=C", "delta_h_kcal_per_mol": -40.1, "gibbs_energy_of_reaction_kcal_per_mol": -31.3}
{"reaction": "C#CC1CCC1SC + [H][H] ⇌ C#CCC(CC)SC", "type": "opening of the four-membered ring with hydrogen", "delta_h_kcal_per_mol": -32.0, "gibbs_energy_of_reaction_kcal_per_mol": -24.8}
{"reaction": "C#CC1CCC1[Si](C)(C)C + [H][H] ⇌ C#CC(C)C(C)[Si](C)(C)C", "type": "opening of the four-membered ring with hydrogen", "delta_h_kcal_per_mol": -32.7, "gibbs_energy_of_reaction_kcal_per_mol": -24.6}
{"reaction": "C#CC1CCC1[Si](C)(C)C + [H][H] ⇌ C#CC(CC)C[Si](C)(C)C", "type": "opening of the four-membered ring with hydrogen", "delta_h_kcal_per_mol": -34.2, "gibbs_energy_of_reaction_kcal_per_mol": -26.6}
{"reaction": "C#CC1CCC1[Si](C)(C)C + ClCl ⇌ C#CC1CCC1(Cl)[Si](C)(C)C + Cl", "type": "chlorination of a saturated carbon", "delta_h_kcal_per_mol": -33.0, "gibbs_energy_of_reaction_kcal_per_mol": -31.6}
{"reaction": "C#CC1CCC1[Si](C)(C)C + C ⇌ C#C + CC1CCC1[Si](C)(C)C", "type": "exchange of groups with methane", "delta_h_kcal_per_mol": 7.5, "gibbs_energy_of_reaction_kcal_per_mol": 7.6}
{"reaction": "C#CC1CCC1[Si](C)(C)C + ClCl ⇌ C#CC1C(Cl)CC1[Si](C)(C)C + Cl", "type": "chlorination of a saturated carbon", "delta_h_kcal_per_mol": -32.5, "gibbs_energy_of_reaction_kcal_per_mol": -31.9}
{"reaction": "C#CC1CCC1[Si](C)(C)C + [H][H] ⇌ C=CC1CCC1[Si](C)(C)C", "type": "hydrogenation of the C#C bond to C=C", "delta_h_kcal_per_mol": -40.2, "gibbs_energy_of_reaction_kcal_per_mol": -31.3}
{"reaction": "C#CCC1CCC1C(=C)C + [H][H] ⇌ C=CCC1CCC1C(=C)C", "type": "hydrogenation of the C#C bond to C=C", "delta_h_kcal_per_mol": -39.5, "gibbs_energy_of_reaction_kcal_per_mol": -31.0}
{"reaction": "C#CCC1CCC1C(=C)C + ClCl ⇌ C#CC(Cl)C1CCC1C(=C)C + Cl", "type": "chlorination of a saturated carbon", "delta_h_kcal_per_mol": -26.8, "gibbs_energy_of_reaction_kcal_per_mol": -26.4}
{"reaction": "C#CCC1CCC1C(=C)C + C ⇌ C#CCC1CCC1C=C + CC", "type": "exchange of groups with methane", "delta_h_kcal_per_mol": 6.0, "gibbs_energy_of_reaction_kcal_per_mol": 4.8}
{"reaction": "C#CCC1CCC1C(=C)C + [H][H] ⇌ C#CCCC(CC)C(=C)C", "type": "opening of the four-membered ring with hydrogen", "delta_h_kcal_per_mol": -32.2, "gibbs_energy_of_reaction_kcal_per_mol": -24.8}
{"reaction": "C#CCC1CCC1C(=C)C + [H][H] ⇌ C#CCC1CCC1C(C)C", "type": "hydrogenation of the C=C bond", "delta_h_kcal_per_mol": -28.5, "gibbs_energy_of_reaction_kcal_per_mol": -19.8}
{"reaction": "C#CCC1CCC1C(=C)C + Br ⇌ C#CCC1CCC1C(C)(C)Br", "type": "addition of hydrogen bromide to the C=C bond", "delta_h_kcal_per_mol": -20.2, "gibbs_energy_of_reaction_kcal_per_mol": -8.7}
{"reaction": "C#CCC1CCC1C(=C)C + C=CC=C ⇌ C#CCC1CCC1C1(C)CC=CCC1", "type": "Diels-Alder reaction with 1,3-butadiene", "delta_h_kcal_per_mol": -37.6, "gibbs_energy_of_reaction_kcal_per_mol": -21.9}
{"reaction": "C#CCC1CCC1C(=C)C + O ⇌ C#CCC1CCC1C(C)(C)O", "type": "addition of water to the C=C bond", "delta_h_kcal_per_mol": -13.8, "gibbs_energy_of_reaction_kcal_per_mol": -1.7}
{"reaction": "C#CCC1CCC1SC + OO ⇌ C#CCC1CCC1S(C)=O + O", "type": "oxidation of the sulfur atom with hydrogen peroxide", "delta_h_kcal_per_mol": -53.8, "gibbs_energy_of_reaction_kcal_per_mol": -52.0}
{"reaction": "C#CCC1CCC1SC + C ⇌ C#C + CCC1CCC1SC", "type": "exchange of groups with methane", "delta_h_kcal_per_mol": 7.5, "gibbs_energy_of_reaction_kcal_per_mol": 7.4}
{"reaction": "C#CCC1CCC1SC + [H][H] ⇌ C#CCCC(CC)SC", "type": "opening of the four-membered ring with hydrogen", "delta_h_kcal_per_mol": -31.9, "gibbs_energy_of_reaction_kcal_per_mol": -24.2}
{"reaction": "C#CCC1CCC1SC + ClCl ⇌ C#CCC1CCC1(Cl)SC + Cl", "type": "chlorination of a saturated carbon", "delta_h_kcal_per_mol": -31.0, "gibbs_energy_of_reaction_kcal_per_mol": -29.7}
{"reaction": "C#CCC1CCC1SC + [H][H] ⇌ C#CCC(C)C(C)SC", "type": "opening of the four-membered ring with hydrogen", "delta_h_kcal_per_mol": -32.8, "gibbs_energy_of_reaction_kcal_per_mol": -25.0}
{"reaction": "C#CCC1CCC1SC + ClCl ⇌ C#CCC1CC(Cl)C1SC + Cl", "type": "chlorination of a saturated carbon", "delta_h_kcal_per_mol": -31.4, "gibbs_energy_of_reaction_kcal_per_mol": -30.7}
{"reaction": "C#CCC1CCC1SC + C ⇌ C#CC + CSC1CCC1C", "type": "exchange of groups with methane", "delta_h_kcal_per_mol": 2.7, "gibbs_energy_of_reaction_kcal_per_mol": 1.3}
{"reaction": "C#CCC1CCC1SC + [H][H] ⇌ C=CCC1CCC1SC", "type": "hydrogenation of the C#C bond to C=C", "delta_h_kcal_per_mol": -39.6, "gibbs_energy_of_reaction_kcal_per_mol": -30.8}
{"reaction": "C1CCC1 + [H][H] ⇌ CCCC", "type": "opening of the four-membered ring with hydrogen", "delta_h_kcal_per_mol": -36.6, "gibbs_energy_of_reaction_kcal_per_mol": -30.0}
{"reaction": "C1CCC1 + ClCl ⇌ ClC1CCC1 + Cl", "type": "chlorination of a saturated carbon", "delta_h_kcal_per_mol": -32.6, "gibbs_energy_of_reaction_kcal_per_mol": -33.0}
{"reaction": "C=C(C)C1CCC1CC(=O)O + Cl ⇌ CC(CCl)C1CCC1CC(=O)O", "type": "addition of hydrogen chloride to the C=C bond", "delta_h_kcal_per_mol": -13.6, "gibbs_energy_of_reaction_kcal_per_mol": -2.8}
{"reaction": "C=C(C)C1CCC1CC(=O)O + CO ⇌ C=C(C)C1CCC1CC(=O)OC + O", "type": "esterification with methanol", "delta_h_kcal_per_mol": -5.4, "gibbs_energy_of_reaction_kcal_per_mol": -4.0}
{"reaction": "C=C(C)C1CCC1CC(=O)O + Br ⇌ CC(C)(Br)C1CCC1CC(=O)O", "type": "addition of hydrogen bromide to the C=C bond", "delta_h_kcal_per_mol": -19.8, "gibbs_energy_of_reaction_kcal_per_mol": -8.6}
{"reaction": "C=C(C)C1CCC1CC(=O)O ⇌ C=C(C)C1CCC1C + O=C=O", "type": "loss of carbon dioxide", "delta_h_kcal_per_mol": -5.6, "gibbs_energy_of_reaction_kcal_per_mol": -16.1}
{"reaction": "C=C(C)C1CCC1CC(=O)O + ClCl ⇌ C=C(C)C1CCC1C(Cl)C(=O)O + Cl", "type": "chlorination of a saturated carbon", "delta_h_kcal_per_mol": -26.6, "gibbs_energy_of_reaction_kcal_per_mol": -26.0}
{"reaction": "C=C(C)C1CCC1CC(=O)O + ClCl ⇌ C=C(CCl)C1CCC1CC(=O)O + Cl", "type": "chlorination of a saturated carbon", "delta_h_kcal_per_mol": -28.2, "gibbs_energy_of_reaction_kcal_per_mol": -27.5}
{"reaction": "C=C(C)C1CCC1CC(=O)O + O ⇌ CC(C)(O)C1CCC1CC(=O)O", "type": "addition of water to the C=C bond", "delta_h_kcal_per_mol": -15.2, "gibbs_energy_of_reaction_kcal_per_mol": -2.9}
{"reaction": "C=C(C)C1CCC1CC(=O)O + CN ⇌ C=C(C)C1CCC1CC(=O)NC + O", "type": "condensation of the acid with methylamine", "delta_h_kcal_per_mol": -7.1, "gibbs_energy_of_reaction_kcal_per_mol": -6.2}
{"reaction": "C=CC1CCC1C(C)(C)C + C=CC=C ⇌ CC(C)(C)C1CCC1C1CC=CCC1", "type": "Diels-Alder reaction with 1,3-butadiene", "delta_h_kcal_per_mol": -38.3, "gibbs_energy_of_reaction_kcal_per_mol": -23.2}
{"reaction": "C=CC1CCC1C(C)(C)C + O ⇌ CC(C)(C)C1CCC1CCO", "type": "addition of water to the C=C bond", "delta_h_kcal_per_mol": -7.3, "gibbs_energy_of_reaction_kcal_per_mol": 3.5}
{"reaction": "C=CC1CCC1C(C)(C)C + Cl ⇌ CC(Cl)C1CCC1C(C)(C)C", "type": "addition of hydrogen chloride to the C=C bond", "delta_h_kcal_per_mol": -17.7, "gibbs_energy_of_reaction_kcal_per_mol": -6.6}
{"reaction": "C=CC1CCC1C(C)(C)C + O ⇌ CC(O)C1CCC1C(C)(C)C", "type": "addition of water to the C=C bond", "delta_h_kcal_per_mol": -11.4, "gibbs_energy_of_reaction_kcal_per_mol": 0.1}
{"reaction": "C=CC1CCC1C(C)(C)C + ClCl ⇌ C=CC1CCC1(Cl)C(C)(C)C + Cl", "type": "chlorination of a saturated carbon", "delta_h_kcal_per_mol": -31.1, "gibbs_energy_of_reaction_kcal_per_mol": -30.1}
{"reaction": "C=CC1CCC1C(C)(C)C + [H][H] ⇌ C=CC(C)C(C)C(C)(C)C", "type": "opening of the four-membered ring with hydrogen", "delta_h_kcal_per_mol": -28.2, "gibbs_energy_of_reaction_kcal_per_mol": -20.0}
{"reaction": "C=CC1CCC1C(C)(C)C + BrBr ⇌ CC(C)(C)C1CCC1C(Br)CBr", "type": "addition of bromine to the C=C bond", "delta_h_kcal_per_mol": -29.5, "gibbs_energy_of_reaction_kcal_per_mol": -17.3}
{"reaction": "C=CC1CCC1C(C)(C)C + ClCl ⇌ C=CC1CC(Cl)C1C(C)(C)C + Cl", "type": "chlorination of a saturated carbon", "delta_h_kcal_per_mol": -32.7, "gibbs_energy_of_reaction_kcal_per_mol": -32.2}
{"reaction": "C=CC1CCC1CC + BrBr ⇌ CCC1CCC1C(Br)CBr", "type": "addition of bromine to the C=C bond", "delta_h_kcal_per_mol": -30.2, "gibbs_energy_of_reaction_kcal_per_mol": -18.4}
{"reaction": "C=CC1CCC1CC + ClCl ⇌ C=CC1(Cl)CCC1CC + Cl", "type": "chlorination of a saturated carbon", "delta_h_kcal_per_mol": -31.7, "gibbs_energy_of_reaction_kcal_per_mol": -30.4}
{"reaction": "C=CC1CCC1CC + Cl ⇌ CCC1CCC1CCCl", "type": "addition of hydrogen chloride to the C=C bond", "delta_h_kcal_per_mol": -14.7, "gibbs_energy_of_reaction_kcal_per_mol": -3.8}
{"reaction": "C=CC1CCC1CC + Cl ⇌ CCC1CCC1C(C)Cl", "type": "addition of hydrogen chloride to the C=C bond", "delta_h_kcal_per_mol": -18.5, "gibbs_energy_of_reaction_kcal_per_mol": -7.6}
{"reaction": "C=CC1CCC1CC + Br ⇌ CCC1CCC1CCBr", "type": "addition of hydrogen bromide to the C=C bond", "delta_h_kcal_per_mol": -16.9, "gibbs_energy_of_reaction_kcal_per_mol": -5.9}
{"reaction": "C=CC1CCC1CC + [H][H] ⇌ CCC1CCC1CC", "type": "hydrogenation of the C=C bond", "delta_h_kcal_per_mol": -29.8, "gibbs_energy_of_reaction_kcal_per_mol": -20.6}
{"reaction": "C=CC1CCC1CC + O ⇌ CCC1CCC1CCO", "type": "addition of water to the C=C bond", "delta_h_kcal_per_mol": -7.7, "gibbs_energy_of_reaction_kcal_per_mol": 3.5}
{"reaction": "C=CC1CCC1CC + Br ⇌ CCC1CCC1C(C)Br", "type": "addition of hydrogen bromide to the C=C bond", "delta_h_kcal_per_mol": -20.5, "gibbs_energy_of_reaction_kcal_per_mol": -9.5}
{"reaction": "C=CC1CCC1NC(C)=O + Br ⇌ CC(=O)NC1CCC1CCBr", "type": "addition of hydrogen bromide to the C=C bond", "delta_h_kcal_per_mol": -18.3, "gibbs_energy_of_reaction_kcal_per_mol": -7.1}
{"reaction": "C=CC1CCC1NC(C)=O + Cl ⇌ CC(=O)NC1CCC1CCCl", "type": "addition of hydrogen chloride to the C=C bond", "delta_h_kcal_per_mol": -17.3, "gibbs_energy_of_reaction_kcal_per_mol": -5.8}
{"reaction": "C=CC1CCC1NC(C)=O + O ⇌ CC(=O)NC1CCC1C(C)O", "type": "addition of water to the C=C bond", "delta_h_kcal_per_mol": -17.3, "gibbs_energy_of_reaction_kcal_per_mol": -4.9}
{"reaction": "C=CC1CCC1NC(C)=O + BrBr ⇌ CC(=O)NC1CCC1C(Br)CBr", "type": "addition of bromine to the C=C bond", "delta_h_kcal_per_mol": -30.9, "gibbs_energy_of_reaction_kcal_per_mol": -19.0}
{"reaction": "C=CC1CCC1NC(C)=O + O ⇌ CC(=O)NC1CCC1CCO", "type": "addition of water to the C=C bond", "delta_h_kcal_per_mol": -11.3, "gibbs_energy_of_reaction_kcal_per_mol": 1.2}
{"reaction": "C=CC1CCC1NC(C)=O + C=CC=C ⇌ CC(=O)NC1CCC1C1CC=CCC1", "type": "Diels-Alder reaction with 1,3-butadiene", "delta_h_kcal_per_mol": -40.9, "gibbs_energy_of_reaction_kcal_per_mol": -25.7}
{"reaction": "C=CC1CCC1NC(C)=O + ClCl ⇌ C=CC1C(Cl)CC1NC(C)=O + Cl", "type": "chlorination of a saturated carbon", "delta_h_kcal_per_mol": -31.2, "gibbs_energy_of_reaction_kcal_per_mol": -30.8}
{"reaction": "C=CC1CCC1NC(C)=O + [H][H] ⇌ CCC1CCC1NC(C)=O", "type": "hydrogenation of the C=C bond", "delta_h_kcal_per_mol": -30.8, "gibbs_energy_of_reaction_kcal_per_mol": -21.9}